Conformers of C1C[C@@H]2SC[C@@H]2N1 (computed, gas phase, atoms numbered as in the SMILES, hydrogens last, from a machine-learned potential, ±0.1 kcal/mol)

conformer,shape,relative energy (kcal/mol)
1,differs in other angles,0.00
2,differs in other angles,2.62
3,differs in other angles,3.39